**Calculated enthalpies of isomers of C12H16O2 (isolated molecules, 298.15 K, machine-learned potential, ±0.2 kcal/mol)**

{"isomer": "COC/C=C(\\O)CCc1ccccc1", "relative_enthalpy_kcal_per_mol": 0.0}
{"isomer": "COC/C=C(/O)CCc1ccccc1", "relative_enthalpy_kcal_per_mol": 3.6}